## Conformers of CS(=O)(=O)c1ccc(S)cn1, calculated (isolated molecules, atoms numbered as in the SMILES, hydrogens last, ±0.1 kcal/mol)

conformer: shape, energy above the lowest (kcal/mol)
1: C1-S2-C5-C6 -133°; C7-C8-S9-H17 180°, 0.00
2: C1-S2-C5-C6 -134°; C7-C8-S9-H17 -4°, 0.30